Conformers of C#C[C@H](O)/C=C\C(=O)c1ccc([N+](=O)[O-])cc1, calculated (isolated molecules, atoms numbered as in the SMILES, hydrogens last, machine-learned potential, ±0.1 kcal/mol)

conformer	shape	energy above the lowest (kcal/mol)
1	C2-C3-O4-H20 168°; C2-C3-C5-C6 -160°; C5-C6-C7-O8 -26°; C6-C7-C9-C10 164°; C11-C12-N13-O14 179°; hydrogen bond O4-H···O8 2.04 Å	0.00
2	C2-C3-O4-H20 -63°; C2-C3-C5-C6 58°; C5-C6-C7-O8 33°; C6-C7-C9-C10 -164°; C11-C12-N13-O14 -1°; hydrogen bond O4-H···O8 1.89 Å	0.44
3	C2-C3-O4-H20 -63°; C2-C3-C5-C6 98°; C5-C6-C7-O8 -17°; C6-C7-C9-C10 156°; C11-C12-N13-O14 -2°; hydrogen bond O4-H···O8 1.82 Å	1.12
4	C2-C3-O4-H20 46°; C2-C3-C5-C6 -98°; C5-C6-C7-O8 23°; C6-C7-C9-C10 21°; C11-C12-N13-O14 1°	1.40